# Isomers (computed, isolated molecules, 298.15 K)

## C8H10O4 (±0.5 kcal/mol)

| isomer | ΔH relative to the lowest isomer listed (kcal/mol) |
| --- | --- |
| O=C1OC[C@H]([C@H]2CO2)[C@H]1[C@@H]1CO1 | 72.0 |
| CC(=O)O/C=C\[C@H](C=O)[C@@H]1CO1 | 63.8 |
| C=CCC(=O)CC(=O)C(=O)OC | 41.6 |
| O=C(Cc1ccco1)[C@H](O)CO | 39.7 |
| CC(=O)/C=C/C(=O)COC(C)=O | 29.5 |
| C=C[C@H]1C(=O)OC[C@@H]1OC(C)=O | 20.9 |
| CC(=O)O[C@H]1CCC=C1C(=O)O | 6.0 |
| O=C(O)CC1=CCC[C@H]1C(=O)O | 0.0 |

## C6H8F3N (±0.2 kcal/mol)

| isomer | ΔH relative to the lowest isomer listed (kcal/mol) |
| --- | --- |
| CC/C=C\C=N/C(F)(F)F | 4.9 |
| CC/C=C/C=N\C(F)(F)F | 2.2 |
| CC/C=C\C=N\C(F)(F)F | 1.3 |
| CC/C=C/C=N/C(F)(F)F | 0.0 |